**Geometry (computed, gas phase, Å, at the energy minimum)**

44
C19H20F3NO
O -0.765 -1.913 -0.558
H 2.232 -0.016 4.505
F -2.618 -3.635 -3.010
H -0.113 -0.811 1.000
H 5.237 -1.934 1.384
H -3.397 -0.156 -0.541
C 2.989 0.175 -0.022
C 0.525 1.841 2.229
F -0.624 -2.844 -3.220
H 4.003 -1.284 3.417
C -2.577 0.157 -1.196
C 1.162 1.484 1.064
C 1.934 0.408 3.555
N -2.325 -0.964 -2.108
C -1.543 -3.239 -2.331
H 4.583 -0.988 -0.817
C -3.997 2.175 -1.557
H -2.737 -2.459 -0.752
C -3.035 1.354 -1.972
C 2.258 0.569 1.128
C 2.639 0.027 2.386
H 0.373 1.605 4.372
H -0.293 2.549 2.186
H 0.493 0.156 -1.370
H -1.661 1.151 0.466
C -0.146 0.986 -1.064
C -1.014 -0.886 0.398
C 3.724 -0.882 2.452
H -2.537 1.549 -2.915
H 1.500 2.364 -0.861
H -1.845 -1.192 1.047
H 2.723 0.579 -0.988
H -1.598 -0.708 -2.769
C 4.409 -1.243 1.322
C 0.904 1.304 3.479
F -1.057 -4.296 -1.687
H -4.524 1.996 -0.628
C 0.664 2.010 -0.254
H 0.028 2.876 -0.062
C -1.354 0.431 -0.298
C -1.897 -2.116 -1.369
C 4.037 -0.705 0.072
H -4.288 3.041 -2.134
H -0.472 1.484 -1.979
SMILES: C=C[C@H]1N[C@@H](C(F)(F)F)OC[C@H]1CCc1cccc2ccccc12

44
C19H20F3NO
C 0.605 1.816 -1.450
C -1.432 0.763 -0.300
C 2.517 1.391 1.816
F -5.143 -1.236 2.471
H -0.256 -0.112 -1.885
C -0.410 -1.381 0.500
C -1.685 -0.692 0.132
C 0.097 -2.423 -0.155
N -2.619 -0.749 1.266
H 0.136 -0.954 1.338
C -3.797 0.022 1.013
C 1.670 1.895 0.805
H 1.841 -0.054 -2.794
H 1.046 2.754 1.022
H -0.900 1.245 0.526
H 4.696 -2.916 -1.404
H 1.044 -2.860 0.128
H -2.629 2.536 -0.653
C 1.604 1.318 -0.441
C 2.443 0.197 -0.728
O -3.565 1.379 0.711
F -4.048 0.410 3.330
C -4.700 -0.002 2.238
H -2.160 -0.393 2.098
C 4.076 -2.052 -1.210
C 4.092 -1.453 0.023
C -2.769 1.474 -0.460
H -2.154 -1.230 -0.701
H -4.348 -0.448 0.189
H 0.259 2.804 -1.143
H -0.422 -2.859 -0.999
C 3.300 0.296 1.569
C 3.284 -0.321 0.293
C -0.605 0.878 -1.586
H 3.250 -2.000 -3.206
C 3.254 -1.532 -2.232
F -5.759 0.786 2.074
H -1.240 1.243 -2.399
H 4.727 -1.836 0.812
H 1.076 1.940 -2.427
H -3.317 1.039 -1.308
C 2.461 -0.437 -1.997
H 3.943 -0.111 2.338
H 2.535 1.869 2.785
SMILES: C=C[C@H]1N[C@@H](C(F)(F)F)OC[C@@H]1CCc1cccc2ccccc12

45
C16H24NOPS2
H -1.835 3.855 -2.682
H -3.002 -3.777 -0.270
H -0.506 1.145 -6.238
C 0.705 0.238 1.563
H -0.755 -0.143 -2.335
C 1.289 0.110 -1.717
C 0.606 -1.219 5.343
H 1.317 3.187 -4.065
C -1.206 -2.902 0.398
H 0.018 2.817 -5.956
C -0.565 -1.062 6.280
H -2.442 4.156 -4.311
H 1.159 1.075 1.033
H -0.221 -0.731 7.259
H 1.315 -1.963 5.725
C 2.445 0.870 -1.867
C 0.125 1.573 -3.271
H -1.264 -0.323 5.892
C 0.138 0.463 -2.430
H -0.710 4.317 -3.973
C 1.299 2.323 -3.412
H -1.257 -1.532 2.008
C -2.524 -3.091 0.413
C -1.609 3.746 -3.742
H -1.633 2.476 -6.506
C 0.101 -0.757 0.578
C 2.449 1.970 -2.723
S 1.314 -1.316 -0.665
P -1.437 1.961 -4.150
S 2.019 -0.483 2.569
H 3.351 2.556 -2.839
H 3.332 0.598 -1.312
H -0.707 -0.263 0.034
H -3.159 -2.557 1.109
H 1.144 -0.276 5.219
H 1.879 -2.580 3.609
O 0.106 -1.652 4.087
H -1.092 -2.007 6.397
C -0.511 -1.949 1.319
H -0.578 -3.442 -0.300
H -0.080 0.627 2.214
C -0.819 2.122 -5.874
N 0.539 -2.672 2.044
H 0.149 -3.536 2.402
C 1.113 -1.953 3.142
SMILES: C=C[C@H]1N[C@H](OCC)SC[C@H]1Sc1cccc(P(C)C)c1